**Bond lengths and angles of NC(=O)N(N)[C@@H]1CC[C@H]([N+](=O)[O-])O[C@@]1(O)F, computed (isolated molecules, atoms numbered as in the SMILES, hydrogens last)**

bond: length (Å)
N1-C2: 1.383
C2=O3: 1.219
C2-N4: 1.374
N4-N5: 1.411
N4-C6: 1.445
C6-C7: 1.521
C7-C8: 1.521
C8-C9: 1.515
C9-N10: 1.548
N10=O11: 1.216
N10-O12: 1.219
C9-O13: 1.382
O13-C14: 1.409
C14-O15: 1.357
C14-F16: 1.373
C14-C6: 1.526

angle: value (degrees)
N1-C2-O3: 122.9
N1-C2-N4: 115.4
O3-C2-N4: 121.6
C2-N4-N5: 117.2
C2-N4-C6: 123.9
N5-N4-C6: 117.0
N4-C6-C7: 113.3
N4-C6-C14: 110.6
C7-C6-C14: 108.5
C6-C7-C8: 108.5
C7-C8-C9: 111.5
C8-C9-N10: 110.5
C8-C9-O13: 115.1
N10-C9-O13: 110.6